## Reaction energies, calculated (gas phase, 298.15 K, ±2 kJ/mol)

reaction: reaction enthalpy (kJ/mol) | ΔG (kJ/mol) | log10 K
CC#CCC=NO + [H][H] ⇌ CC=CCC=NO: -164 | -124 | 21.8
CC#CCC=NO + C ⇌ C=NO + CC#CCC: 25 | 18 | -3.1